# Computed heats of reaction (gas phase, 298.15 K, ±0.9 kcal/mol)

reaction	ΔH (kcal/mol)
COc1cc(C(N)c2cnno2)nc(S(C)(=O)=O)c1 + ClCl = COc1cc(C(N)c2cnno2)nc(S(C)(=O)=O)c1Cl + Cl	-20.7
COc1cc(C)c(O)[nH]1 + ClCl = COc1cc(CCl)c(O)[nH]1 + Cl	-30.1
COc1cc(C)c2cc(P(C)C)cnc2c1 + O[N+](=O)[O-] = COc1cc(C)c2cc(P(C)C)c([N+](=O)[O-])nc2c1 + O	-28.2
COc1cc(C)cc(CCO)n1 + O[N+](=O)[O-] = COc1cc(C)c([N+](=O)[O-])c(CCO)n1 + O	-25.3
COc1cc(C=C(C#N)C2CCNC2)no1 + BrBr = COc1cc(C(Br)C(Br)(C#N)C2CCNC2)no1	-16.4
COc1cc(C=NO)cnn1 + O[N+](=O)[O-] = COc1nncc(C=NO)c1[N+](=O)[O-] + O	-20.0